Computed electron affinities of radicals (gas phase, 298.15 K, ±0.02 eV):

radical               anion                  electron affinity (eV)
O=C[C]1CC(=O)OC1=O    O=C[C-]1CC(=O)OC1=O    3.569
O=CC1[CH]C(=O)OC1=O   O=CC1[CH-]C(=O)OC1=O   2.907
CP(C)N[C](C#N)C(=O)O  CP(C)N[C-](C#N)C(=O)O  2.358
CN(C)C1=C[N]N=N1      CN(C)c1c[n-]nn1        2.491